**Reaction enthalpies from bond strengths (calculated, gas phase, 298.15 K, bond dissociation enthalpies in kJ/mol, ±2 kJ/mol)**

FC(F)(F)C1(F)CCC1 + [H][H] → FC1CCC1 + FC(F)F; broken C-C in FC(F)(F)C1(F)CCC1 414.7, H-H in [H][H] 435.4; formed C-H in FC1CCC1 417.4, C-H in FC(F)F 446.1; ΔH 850.1 - 863.5 = -13.4 kJ/mol